Computed geometry and vibrations (isolated molecules, Å, at the energy minimum)

CC(=O)CN(C)/C=C\N(C)C, C8H16N2O:

27
C8H16N2O
C -1.216 -0.783 -1.763
C 0.265 -0.588 -1.594
O 1.078 -1.417 -1.944
C 0.752 0.790 -1.172
N -0.197 1.618 -0.450
C -0.050 3.037 -0.728
C -0.471 1.324 0.879
C -0.327 0.168 1.545
N 0.171 -1.029 0.960
C -0.712 -2.155 1.217
C 1.527 -1.352 1.383
H -1.771 -0.382 -0.920
H -1.532 -0.232 -2.652
H -1.426 -1.838 -1.907
H 0.987 1.307 -2.105
H 1.695 0.660 -0.633
H -0.133 3.206 -1.799
H -0.846 3.590 -0.235
H 0.914 3.435 -0.387
H -0.892 2.156 1.429
H -0.633 0.142 2.590
H -0.756 -2.407 2.286
H -1.719 -1.920 0.878
H -0.351 -3.025 0.669
H 1.575 -1.611 2.449
H 1.889 -2.196 0.796
H 2.180 -0.501 1.208

Frequencies (harmonic, cm-1): 36, 70, 101, 122, 145, 176, 192, 197, 220, 242, 257, 309, 335, 354, 399, 422, 460, 512, 522, 591, 741, 763, 794, 836, 875, 940, 954, 1016, 1051, 1062, 1066, 1094, 1118, 1152, 1188, 1197, 1230, 1246, 1259, 1298, 1322, 1362, 1384, 1394, 1433, 1439, 1458, 1469, 1471, 1480, 1488, 1490, 1501, 1502, 1506, 1519, 1523, 1716, 1762, 2958, 2966, 2985, 3020, 3042, 3069, 3077, 3082, 3087, 3090, 3123, 3131, 3134, 3136, 3168, 3181
Zero-point energy: 148.7 kcal/mol
Entropy at 298.15 K (vibrations below 60 cm^-1 counted as 60): 466.7 J/(mol K)
Rotational constants (GHz): 1.348, 0.988, 0.752

COC(=O)CN[C@H]1CC[C@H]2CCO[C@@H]21, C10H17NO3:

31
C10H17NO3
C -2.129 2.834 -1.993
O -2.236 2.359 -0.648
C -2.139 1.032 -0.522
O -2.028 0.272 -1.452
C -2.257 0.600 0.927
N -1.781 -0.743 1.183
C -0.335 -0.820 1.300
C 0.152 -2.290 1.445
C 1.547 -2.391 0.747
C 1.886 -0.929 0.508
C 2.736 -0.321 -0.593
C 2.057 1.070 -0.745
O 0.774 1.012 -0.081
C 0.540 -0.362 0.147
H -1.154 2.576 -2.398
H -2.248 3.909 -1.934
H -2.904 2.394 -2.616
H -1.716 1.311 1.550
H -3.314 0.681 1.189
H -2.086 -1.343 0.423
H -0.051 -0.241 2.183
H -0.569 -2.955 0.970
H 0.199 -2.573 2.495
H 2.277 -2.919 1.357
H 1.461 -2.921 -0.202
H 2.171 -0.471 1.462
H 3.793 -0.226 -0.354
H 2.638 -0.898 -1.513
H 2.632 1.861 -0.266
H 1.907 1.331 -1.793
H 0.176 -0.837 -0.776

Frequencies (harmonic, cm-1): 35, 52, 83, 89, 115, 132, 161, 173, 190, 231, 291, 302, 357, 395, 456, 492, 519, 575, 592, 637, 682, 695, 772, 815, 836, 905, 916, 929, 938, 963, 973, 995, 1027, 1031, 1035, 1094, 1126, 1152, 1155, 1167, 1184, 1188, 1199, 1208, 1219, 1231, 1239, 1254, 1274, 1290, 1301, 1309, 1316, 1324, 1360, 1367, 1388, 1394, 1413, 1436, 1471, 1478, 1491, 1496, 1502, 1507, 1514, 1521, 1529, 1791, 2962, 3011, 3032, 3044, 3045, 3052, 3059, 3064, 3064, 3094, 3105, 3116, 3120, 3123, 3145, 3179, 3503
Zero-point energy: 170.1 kcal/mol
Entropy at 298.15 K (vibrations below 60 cm^-1 counted as 60): 488.1 J/(mol K)
Rotational constants (GHz): 1.092, 0.528, 0.398

COC(=O)CN[C@H]1CC[C@@H]2CCO[C@H]21, C10H17NO3:

31
C10H17NO3
C -3.749 -0.763 -1.257
O -2.763 -1.549 -0.583
C -1.502 -1.301 -0.953
O -1.197 -0.496 -1.800
C -0.532 -2.218 -0.245
N 0.853 -1.808 -0.370
C 1.372 -1.043 0.757
C 2.797 -0.503 0.423
C 2.687 1.041 0.192
C 1.188 1.231 0.044
C 0.347 2.448 0.373
C -1.007 1.760 0.665
O -0.729 0.401 1.081
C 0.677 0.274 1.089
H -3.689 -0.916 -2.332
H -4.705 -1.101 -0.874
H -3.602 0.292 -1.039
H -0.675 -3.210 -0.684
H -0.821 -2.286 0.801
H 0.955 -1.283 -1.231
H 1.395 -1.714 1.616
H 3.501 -0.731 1.221
H 3.153 -1.014 -0.471
H 3.264 1.365 -0.671
H 3.054 1.585 1.064
H 0.864 0.849 -0.929
H 0.728 2.952 1.263
H 0.255 3.177 -0.430
H -1.615 1.707 -0.239
H -1.573 2.258 1.451
H 1.067 0.596 2.069

Frequencies (harmonic, cm-1): 49, 55, 86, 107, 128, 156, 164, 182, 214, 237, 289, 312, 353, 392, 405, 494, 578, 591, 621, 659, 673, 707, 793, 812, 853, 856, 899, 915, 938, 955, 961, 992, 1001, 1034, 1046, 1076, 1093, 1142, 1152, 1175, 1184, 1188, 1200, 1207, 1218, 1222, 1237, 1260, 1276, 1297, 1305, 1306, 1320, 1325, 1358, 1376, 1395, 1403, 1413, 1426, 1476, 1479, 1491, 1496, 1500, 1507, 1513, 1524, 1527, 1787, 2929, 3026, 3032, 3047, 3050, 3054, 3063, 3064, 3071, 3095, 3107, 3118, 3120, 3123, 3145, 3179, 3517
Zero-point energy: 170.3 kcal/mol
Entropy at 298.15 K (vibrations below 60 cm^-1 counted as 60): 481.3 J/(mol K)
Rotational constants (GHz): 1.160, 0.557, 0.440

CN(C)COC(=S)Cc1ccc(F)cc1, C11H14FNOS:

29
C11H14FNOS
C 1.404 -0.968 -1.505
N 1.056 -2.205 -0.822
C -0.321 -2.596 -1.073
C 1.421 -2.226 0.536
O 0.637 -1.255 1.331
C 1.195 -0.142 1.785
S 2.785 0.242 1.797
C 0.115 0.798 2.267
C -0.590 1.384 1.068
C -1.780 0.834 0.598
C -2.396 1.332 -0.546
C -1.795 2.385 -1.210
F -2.382 2.872 -2.316
C -0.613 2.956 -0.775
C -0.014 2.446 0.370
H 0.773 -0.126 -1.195
H 2.443 -0.717 -1.298
H 1.283 -1.110 -2.577
H -0.458 -2.742 -2.143
H -0.530 -3.538 -0.567
H -1.040 -1.844 -0.731
H 1.171 -3.184 0.984
H 2.469 -1.980 0.668
H -0.591 0.235 2.878
H 0.573 1.577 2.870
H -2.231 0.006 1.128
H -3.321 0.920 -0.920
H -0.180 3.778 -1.325
H 0.918 2.868 0.722

Frequencies (harmonic, cm-1): 24, 32, 43, 53, 91, 105, 165, 224, 234, 236, 248, 268, 353, 372, 397, 421, 427, 445, 455, 514, 530, 587, 635, 645, 712, 745, 787, 830, 837, 853, 863, 874, 954, 968, 977, 1036, 1045, 1077, 1101, 1111, 1125, 1140, 1177, 1190, 1213, 1231, 1239, 1265, 1293, 1319, 1332, 1343, 1363, 1371, 1425, 1447, 1450, 1469, 1481, 1487, 1500, 1511, 1514, 1531, 1550, 1644, 1657, 2984, 2994, 3068, 3084, 3086, 3098, 3126, 3134, 3144, 3170, 3185, 3185, 3214, 3216
Zero-point energy: 147.6 kcal/mol
Entropy at 298.15 K (vibrations below 60 cm^-1 counted as 60): 514.6 J/(mol K)
Rotational constants (GHz): 0.741, 0.376, 0.305

C#CC[C@H](O)[C@H](O)CC1CCC1, C10H16O2:

28
C10H16O2
C 1.207 4.355 -0.769
C 1.266 3.255 -0.278
C 1.236 1.933 0.343
C -0.208 1.489 0.587
O -0.918 2.465 1.336
C -0.302 0.214 1.416
O 0.218 0.441 2.715
C 0.443 -0.971 0.830
C -0.017 -1.348 -0.562
C 0.430 -2.704 -1.153
C -0.961 -2.818 -1.815
C -1.480 -1.804 -0.774
H 1.190 5.321 -1.211
H 1.765 1.956 1.297
H 1.740 1.214 -0.303
H -0.703 1.330 -0.376
H -0.764 3.322 0.926
H -1.368 -0.032 1.483
H -0.200 1.246 3.035
H 0.285 -1.817 1.502
H 1.515 -0.762 0.840
H 0.218 -0.558 -1.281
H 0.545 -3.442 -0.358
H 1.312 -2.724 -1.789
H -0.956 -2.386 -2.814
H -1.430 -3.798 -1.854
H -1.849 -2.313 0.118
H -2.214 -1.065 -1.091

Frequencies (harmonic, cm-1): 38, 57, 86, 110, 131, 134, 167, 242, 275, 320, 342, 346, 390, 405, 442, 468, 530, 552, 637, 644, 655, 666, 778, 795, 831, 882, 911, 930, 937, 962, 975, 990, 1024, 1069, 1080, 1091, 1126, 1139, 1167, 1199, 1219, 1231, 1256, 1261, 1265, 1271, 1276, 1294, 1300, 1309, 1340, 1370, 1400, 1413, 1434, 1456, 1476, 1483, 1491, 1503, 1519, 2171, 2999, 3024, 3034, 3038, 3049, 3056, 3059, 3068, 3080, 3109, 3110, 3115, 3132, 3459, 3795, 3800
Zero-point energy: 153.2 kcal/mol
Entropy at 298.15 K (vibrations below 60 cm^-1 counted as 60): 470.6 J/(mol K)
Rotational constants (GHz): 1.440, 0.489, 0.427

C#C[C@H](NC(=O)c1ccccc1)C1CC1, C13H13NO:

28
C13H13NO
C 1.102 1.148 -3.717
C 0.665 0.374 -2.903
C 0.170 -0.560 -1.889
N -0.208 0.196 -0.702
C -1.067 -0.349 0.202
O -1.624 -1.417 0.005
C -1.297 0.445 1.448
C -1.773 -0.240 2.565
C -1.998 0.437 3.755
C -1.763 1.807 3.834
C -1.306 2.498 2.717
C -1.071 1.820 1.527
C 1.167 -1.653 -1.556
C 2.099 -2.201 -2.593
C 2.633 -1.353 -1.469
H 1.468 1.827 -4.446
H -0.745 -1.030 -2.253
H 0.406 0.934 -0.408
H -1.960 -1.300 2.476
H -2.359 -0.100 4.621
H -1.943 2.335 4.760
H -1.141 3.565 2.770
H -0.746 2.373 0.656
H 0.764 -2.357 -0.841
H 2.297 -3.261 -2.574
H 2.075 -1.751 -3.574
H 3.200 -1.834 -0.687
H 2.955 -0.354 -1.726

Frequencies (harmonic, cm-1): 32, 37, 69, 70, 103, 136, 167, 187, 248, 273, 316, 340, 401, 410, 448, 467, 480, 584, 612, 625, 649, 670, 677, 702, 722, 780, 797, 812, 850, 865, 869, 947, 950, 980, 996, 1013, 1018, 1021, 1048, 1053, 1084, 1092, 1104, 1146, 1158, 1167, 1175, 1199, 1206, 1235, 1272, 1328, 1338, 1352, 1362, 1403, 1470, 1481, 1516, 1520, 1546, 1629, 1652, 1727, 2178, 3077, 3145, 3150, 3179, 3186, 3187, 3197, 3207, 3214, 3233, 3246, 3461, 3642
Zero-point energy: 142.8 kcal/mol
Entropy at 298.15 K (vibrations below 60 cm^-1 counted as 60): 493.7 J/(mol K)
Rotational constants (GHz): 1.338, 0.301, 0.276